Bond lengths and angles of OB(O)/C=C\c1cccc(-c2ccco2)c1 (computed, gas phase, atoms numbered as in the SMILES, hydrogens last):

| bond | length (Å) |
| --- | --- |
| O1-B2 | 1.363 |
| B2-O3 | 1.365 |
| B2-C4 | 1.565 |
| C4=C5 | 1.345 |
| C5-C6 | 1.476 |
| C6:C7 | 1.400 |
| C7:C8 | 1.388 |
| C8:C9 | 1.390 |
| C9:C10 | 1.396 |
| C10-C11 | 1.455 |
| C11:C12 | 1.363 |
| C12:C13 | 1.429 |
| C13:C14 | 1.355 |
| C14:O15 | 1.359 |
| C10:C16 | 1.398 |
| C16:C6 | 1.394 |
| O15:C11 | 1.364 |
| O1-H17 | 0.960 |
| O3-H18 | 0.959 |
| C4-H19 | 1.085 |
| C5-H20 | 1.086 |
| C7-H21 | 1.082 |
| C8-H22 | 1.081 |
| C9-H23 | 1.080 |
| C12-H24 | 1.075 |
| C13-H25 | 1.075 |
| C14-H26 | 1.074 |
| C16-H27 | 1.081 |

| angle | value (degrees) |
| --- | --- |
| O1-B2-O3 | 117.4 |
| O1-B2-C4 | 116.2 |
| O3-B2-C4 | 126.3 |
| B2-C4-C5 | 129.6 |
| C4-C5-C6 | 126.9 |
| C5-C6-C7 | 119.7 |
| C5-C6-C16 | 121.5 |
| C7-C6-C16 | 118.8 |
| C6-C7-C8 | 120.3 |
| C7-C8-C9 | 120.5 |
| C8-C9-C10 | 120.0 |
| C9-C10-C11 | 121.1 |
| C9-C10-C16 | 119.2 |
| C11-C10-C16 | 119.8 |